# Conformers (calculated, gas phase, atoms numbered as in the SMILES, hydrogens last, from a machine-learned potential, ±0.1 kcal/mol)

## C=C[C@H](C[C@H](C=C)C(F)F)NC(C)=O

conformer  shape                                                                                       energy above the lowest (kcal/mol)
1          C1-C2-C3-C4 -112°; C2-C3-C4-C5 -176°; C3-C4-C5-C6 -61°; C4-C5-C6-C7 118°; C4-C5-C8-F9 65°   0.00
2          C1-C2-C3-C4 133°; C2-C3-C4-C5 173°; C3-C4-C5-C6 75°; C4-C5-C6-C7 -134°; C4-C5-C8-F9 -163°   0.21
3          C1-C2-C3-C4 4°; C2-C3-C4-C5 171°; C3-C4-C5-C6 -72°; C4-C5-C6-C7 -15°; C4-C5-C8-F9 -177°     0.37
4          C1-C2-C3-C4 -119°; C2-C3-C4-C5 170°; C3-C4-C5-C6 -72°; C4-C5-C6-C7 -14°; C4-C5-C8-F9 -177°  0.84
5          C1-C2-C3-C4 -8°; C2-C3-C4-C5 -70°; C3-C4-C5-C6 -89°; C4-C5-C6-C7 -16°; C4-C5-C8-F9 -178°    1.19

## C[C@@H](B(O)O)[Si](C)(C)[C@@H](CS)[C@@H]1CCNCC[C@@H]1C#N

conformer  shape                                                                                             energy above the lowest (kcal/mol)
1          C1-C2-B3-O4 -160°; C2-B3-O4-H25 -163°; C2-B3-O5-H26 170°; C1-C2-Si6-C7 -177°; C2-Si6-C9-C10 171°  0.00
2          C1-C2-B3-O4 50°; C2-B3-O4-H25 -180°; C2-B3-O5-H26 8°; C1-C2-Si6-C7 75°; C2-Si6-C9-C10 157°        2.06
3          C1-C2-B3-O4 20°; C2-B3-O4-H25 163°; C2-B3-O5-H26 -175°; C1-C2-Si6-C7 44°; C2-Si6-C9-C10 106°      2.10
4          C1-C2-B3-O4 25°; C2-B3-O4-H25 -3°; C2-B3-O5-H26 1°; C1-C2-Si6-C7 -54°; C2-Si6-C9-C10 31°          2.34
5          C1-C2-B3-O4 53°; C2-B3-O4-H25 -179°; C2-B3-O5-H26 179°; C1-C2-Si6-C7 -74°; C2-Si6-C9-C10 28°      2.35

## C[C@@H](B(O)O)[Si](C)(C)[C@@H](CS)[C@H]1CCNCC[C@@H]1C#N

conformer  shape                                                                                                                       energy above the lowest (kcal/mol)
1          C1-C2-B3-O4 37°; C2-B3-O4-H25 14°; C2-B3-O5-H26 3°; C1-C2-Si6-C7 66°; C2-Si6-C9-C10 128°; hydrogen bond O4-H···N15 2.13 Å   0.00
2          C1-C2-B3-O4 14°; C2-B3-O4-H25 -4°; C2-B3-O5-H26 -170°; C1-C2-Si6-C7 173°; C2-Si6-C9-C10 169°                                0.99
3          C1-C2-B3-O4 31°; C2-B3-O4-H25 -5°; C2-B3-O5-H26 1°; C1-C2-Si6-C7 -35°; C2-Si6-C9-C10 -71°; hydrogen bond O5-H···N20 2.06 Å  1.07
4          C1-C2-B3-O4 33°; C2-B3-O4-H25 179°; C2-B3-O5-H26 2°; C1-C2-Si6-C7 180°; C2-Si6-C9-C10 74°                                   2.01